# Bond dissociation enthalpy by substituent, calculated (gas phase, 298.15 K, ±3 kJ/mol)

substituent: molecule, product, bond dissociation enthalpy (kJ/mol)
hydroxymethyl: CS(=O)(=O)c1cccc(NC(=O)CCO)c1, CS(=O)(=O)c1cccc([NH])c1 + O=[C]CCO, 360
hydroxy: CS(=O)(=O)c1cccc(NC(=O)CO)c1, CS(=O)(=O)c1cccc([NH])c1 + O=[C]CO, 363
methoxy: COCC(=O)Nc1cccc(S(C)(=O)=O)c1, COC[C]=O + CS(=O)(=O)c1cccc([NH])c1, 368
acetamido: CC(=O)NCC(=O)Nc1cccc(S(C)(=O)=O)c1, CC(=O)NC[C]=O + CS(=O)(=O)c1cccc([NH])c1, 373
methylsulfonyl: CS(=O)(=O)CC(=O)Nc1cccc(S(C)(=O)=O)c1, CS(=O)(=O)C[C]=O + CS(=O)(=O)c1cccc([NH])c1, 374